Conformers (computed, isolated molecules, atoms numbered as in the SMILES, hydrogens last, from a machine-learned potential, ±0.1 kcal/mol)

**CC#CCSSCc1ccccc1**

conformer,shape,energy above the lowest (kcal/mol)
1,C3-C4-S5-S6 176°; C4-S5-S6-C7 90°; S5-S6-C7-C8 -59°; S6-C7-C8-C9 100°,0.00
2,C3-C4-S5-S6 -180°; C4-S5-S6-C7 90°; S5-S6-C7-C8 -58°; S6-C7-C8-C9 99°,0.01
3,C3-C4-S5-S6 -73°; C4-S5-S6-C7 86°; S5-S6-C7-C8 57°; S6-C7-C8-C9 79°,0.78
4,C3-C4-S5-S6 -61°; C4-S5-S6-C7 91°; S5-S6-C7-C8 -161°; S6-C7-C8-C9 71°,0.95
5,C3-C4-S5-S6 -60°; C4-S5-S6-C7 92°; S5-S6-C7-C8 -173°; S6-C7-C8-C9 -95°,1.19

**C=C[C@@H](CC=O)COC(C)=O**

conformer,shape,energy above the lowest (kcal/mol)
1,C1-C2-C3-C4 116°; C2-C3-C4-C5 -171°; C3-C4-C5-O6 18°; C2-C3-C7-O8 -58°; C3-C7-O8-C9 -97°,0.00
2,C1-C2-C3-C4 126°; C2-C3-C4-C5 -156°; C3-C4-C5-O6 11°; C2-C3-C7-O8 -176°; C3-C7-O8-C9 -82°,0.14
3,C1-C2-C3-C4 120°; C2-C3-C4-C5 -61°; C3-C4-C5-O6 133°; C2-C3-C7-O8 58°; C3-C7-O8-C9 79°,0.93
4,C1-C2-C3-C4 115°; C2-C3-C4-C5 63°; C3-C4-C5-O6 -1°; C2-C3-C7-O8 -179°; C3-C7-O8-C9 -175°,0.97
5,C1-C2-C3-C4 120°; C2-C3-C4-C5 -64°; C3-C4-C5-O6 132°; C2-C3-C7-O8 177°; C3-C7-O8-C9 178°,1.17

**CC(C)COCc1ccc([N+](=O)[O-])cc1**

conformer,shape,energy above the lowest (kcal/mol)
1,C1-C2-C4-O5 61°; C2-C4-O5-C6 -175°; C4-O5-C6-C7 72°; O5-C6-C7-C8 39°; C9-C10-N11-O12 1°,0.00
2,C1-C2-C4-O5 174°; C2-C4-O5-C6 179°; C4-O5-C6-C7 177°; O5-C6-C7-C8 -3°; C9-C10-N11-O12 -179°,0.19
3,C1-C2-C4-O5 -61°; C2-C4-O5-C6 179°; C4-O5-C6-C7 72°; O5-C6-C7-C8 37°; C9-C10-N11-O12 -180°,0.21
4,C1-C2-C4-O5 62°; C2-C4-O5-C6 -175°; C4-O5-C6-C7 72°; O5-C6-C7-C8 38°; C9-C10-N11-O12 1°,0.33
5,C1-C2-C4-O5 61°; C2-C4-O5-C6 176°; C4-O5-C6-C7 175°; O5-C6-C7-C8 -34°; C9-C10-N11-O12 179°,0.73

**N#CN(CCC[C@@H]1C[C@H]2CC[C@@H]12)c1nnsc1/N=N/c1nn[nH]n1**

conformer,shape,energy above the lowest (kcal/mol)
1,C2-N3-C4-C5 94°; N3-C4-C5-C6 173°; C4-C5-C6-C7 -173°; C5-C6-C7-C8 175°; C2-N3-C13-N14 6°,0.00
2,C2-N3-C4-C5 -95°; N3-C4-C5-C6 -173°; C4-C5-C6-C7 170°; C5-C6-C7-C8 51°; C2-N3-C13-N14 -6°,0.48
3,C2-N3-C4-C5 89°; N3-C4-C5-C6 177°; C4-C5-C6-C7 -177°; C5-C6-C7-C8 53°; C2-N3-C13-N14 10°,1.54
4,C2-N3-C4-C5 87°; N3-C4-C5-C6 -168°; C4-C5-C6-C7 -58°; C5-C6-C7-C8 -173°; C2-N3-C13-N14 7°,2.45
5,C2-N3-C4-C5 65°; N3-C4-C5-C6 71°; C4-C5-C6-C7 86°; C5-C6-C7-C8 -73°; C2-N3-C13-N14 179°,3.39

**CC(C)(C)c1cc(C(N)=O)n[nH]1**

conformer,shape,energy above the lowest (kcal/mol)
1,C1-C2-C5-C6 0°; C6-C7-C8-N9 -180°; C7-C8-N9-H23 0°,0.00
2,C1-C2-C5-C6 -3°; C6-C7-C8-N9 19°; C7-C8-N9-H23 23°,6.16

**CC(=O)CNS(=O)(=O)CC(N)=O**

conformer,shape,energy above the lowest (kcal/mol)
1,C1-C2-C4-N5 169°; C2-C4-N5-S6 -129°; C4-N5-S6-O7 -62°; N5-S6-C9-C10 39°; S6-C9-C10-N11 65°; hydrogen bond N5-H···O3 2.09 Å,0.00
2,C1-C2-C4-N5 174°; C2-C4-N5-S6 -102°; C4-N5-S6-O7 -52°; N5-S6-C9-C10 -83°; S6-C9-C10-N11 -94°,0.32
3,C1-C2-C4-N5 -174°; C2-C4-N5-S6 -149°; C4-N5-S6-O7 157°; N5-S6-C9-C10 60°; S6-C9-C10-N11 68°; hydrogen bond N11-H···O8 2.20 Å,1.27
4,C1-C2-C4-N5 179°; C2-C4-N5-S6 100°; C4-N5-S6-O7 177°; N5-S6-C9-C10 -179°; S6-C9-C10-N11 48°; hydrogen bond N11-H···O7 2.11 Å,2.01